Calculated positions (Å) and forces (eV/Å, ±0.009), one bond to hydrogen stretched or pressed. Atoms in the order of the SMILES, hydrogens last

| molecule | bond | relaxed length (Å) | length (Å) | force on H, away from its neighbour (eV/Å) | energy above the relaxed shape (eV) |
| --- | --- | --- | --- | --- | --- |
| CC(C)[C@@](N)(O)CF | C2–H12 | 1.093 | 0.962 | 6.231 | 0.358 |
| FC(F)c1ccc[nH]1 | C6–H11 | 1.075 | 1.183 | -2.908 | 0.174 |
| C=C[C@@H](OC/C=C\[C@H]1CO1)OC(C)=O | C5–H19 | 1.091 | 1.200 | -2.605 | 0.159 |
| C=CCBN | C3–H10 | 1.096 | 1.008 | 3.594 | 0.144 |
| C=CCOC(=S)COC(C)=O | C10–H21 | 1.084 | 1.301 | -4.140 | 0.548 |
| COc1ccc([C@@H]2N[C@@H]2S)cc1 | C7–H18 | 1.084 | 0.998 | 3.769 | 0.149 |

**CC(C)[C@@](N)(O)CF**

atom x y z Fx Fy Fz
C1 1.836 -0.584 0.549 0.019 0.073 0.068
C2 0.415 -0.773 0.029 -0.212 3.586 4.687
C3 -0.461 -1.414 1.100 0.015 0.057 0.080
C4 -0.158 0.549 -0.490 -0.021 0.136 0.142
N5 -0.143 1.564 0.538 -0.021 -0.002 -0.013
O6 0.638 0.885 -1.627 0.001 -0.030 -0.001
C7 -1.594 0.379 -0.952 0.011 -0.016 -0.015
F8 -1.987 1.555 -1.595 0.007 -0.002 0.000
H9 2.465 -0.082 -0.185 -0.017 -0.007 0.012
H10 2.279 -1.553 0.774 -0.004 -0.007 -0.004
H11 1.837 -0.005 1.473 0.019 -0.003 0.000
H12 0.452 -1.353 -0.738 0.247 -3.776 -4.951
H13 0.025 -2.311 1.482 -0.009 0.012 -0.003
H14 -0.611 -0.724 1.929 -0.010 -0.012 0.009
H15 -1.437 -1.709 0.717 -0.018 -0.015 -0.010
H16 -0.648 2.384 0.227 -0.002 0.017 -0.010
H17 0.809 1.847 0.725 0.013 -0.002 0.004
H18 0.212 1.630 -2.062 0.001 -0.006 -0.001
H19 -2.270 0.225 -0.117 -0.011 -0.002 0.010
H20 -1.668 -0.431 -1.675 -0.007 0.000 -0.003

**FC(F)c1ccc[nH]1**

atom x y z Fx Fy Fz
F1 -0.424 -1.065 -2.427 0.007 -0.008 0.003
C2 -1.095 -0.300 -1.515 -0.005 -0.005 0.008
F3 -1.329 0.889 -2.145 -0.002 0.018 -0.008
C4 -0.298 -0.106 -0.291 -0.011 -0.004 -0.004
C5 -0.599 -0.413 1.014 -0.051 -0.024 0.068
C6 0.506 -0.006 1.805 0.221 -0.245 2.725
C7 1.439 0.532 0.953 0.109 0.045 0.089
N8 0.942 0.468 -0.317 0.004 0.003 -0.006
H9 -2.052 -0.772 -1.309 0.004 -0.007 0.002
H10 -1.510 -0.875 1.353 0.002 0.000 0.004
H11 0.615 -0.105 2.979 -0.254 0.243 -2.887
H12 2.408 0.955 1.149 -0.017 -0.011 -0.008
H13 1.408 0.790 -1.145 -0.006 -0.004 0.013

**C=C[C@@H](OC/C=C\[C@H]1CO1)OC(C)=O**

atom x y z Fx Fy Fz
C1 3.897 -1.079 -1.655 -0.008 0.004 -0.027
C2 3.356 -0.719 -0.496 0.011 -0.004 -0.012
C3 2.016 -0.074 -0.358 0.003 0.068 0.048
O4 1.368 -0.062 -1.579 -0.135 0.057 -0.094
C5 0.131 0.656 -1.601 -0.072 0.820 -2.157
C6 -1.018 -0.276 -1.371 0.031 0.014 -0.125
C7 -2.083 -0.075 -0.590 0.003 0.042 0.027
C8 -2.343 1.097 0.264 -0.001 -0.005 0.003
C9 -3.722 1.498 0.557 0.000 -0.026 0.005
O10 -2.964 0.778 1.525 0.009 0.002 -0.022
O11 1.279 -0.856 0.606 -0.016 -0.015 0.015
C12 0.535 -0.177 1.512 0.007 0.053 -0.018
C13 -0.244 -1.118 2.373 -0.003 -0.024 0.026
O14 0.506 1.026 1.591 0.003 -0.038 -0.005
H15 4.876 -1.533 -1.690 -0.001 0.002 0.008
H16 3.370 -0.926 -2.585 0.006 -0.002 0.015
H17 3.879 -0.870 0.439 0.003 -0.004 0.010
H18 2.095 0.936 0.051 0.000 -0.022 -0.016
H19 0.057 1.122 -2.704 0.146 -0.999 2.401
H20 0.155 1.475 -0.882 0.010 0.042 -0.076
H21 -0.957 -1.201 -1.932 0.007 0.010 0.007
H22 -2.848 -0.842 -0.541 0.005 -0.006 -0.002
H23 -1.569 1.848 0.348 -0.001 -0.002 0.003
H24 -4.536 0.942 0.109 -0.003 0.003 -0.002
H25 -3.929 2.529 0.811 -0.002 0.019 0.004
H26 -0.970 -1.638 1.750 0.004 0.003 -0.001
H27 0.419 -1.861 2.810 -0.004 0.012 -0.008
H28 -0.763 -0.557 3.142 0.001 -0.003 -0.007

**C=CCBN**

atom x y z Fx Fy Fz
C1 -1.793 0.796 0.420 0.007 0.020 -0.002
C2 -1.141 -0.175 -0.222 -0.002 -0.131 0.020
C3 0.078 0.015 -1.064 -0.202 -3.193 0.969
B4 1.438 -0.331 -0.331 -0.031 -0.092 0.051
N5 1.470 -0.493 1.049 0.018 0.014 -0.028
H6 -1.490 1.831 0.325 -0.001 0.002 0.007
H7 -2.649 0.583 1.044 -0.006 0.004 -0.006
H8 -1.483 -1.198 -0.093 -0.011 0.024 0.010
H9 0.006 -0.576 -1.980 0.003 -0.076 0.038
H10 0.143 0.975 -1.366 0.213 3.425 -1.069
H11 2.460 -0.435 -0.938 0.009 0.009 -0.001
H12 0.646 -0.393 1.617 -0.005 -0.005 0.002
H13 2.310 -0.683 1.563 0.004 0.000 0.008

**C=CCOC(=S)COC(C)=O**

atom x y z Fx Fy Fz
C1 1.435 3.845 1.765 -0.012 -0.034 0.019
C2 0.770 2.741 2.098 -0.005 0.027 -0.028
C3 -0.177 2.061 1.173 -0.006 0.024 -0.009
O4 0.259 0.693 1.046 0.003 -0.028 -0.001
C5 -0.454 -0.116 0.271 0.008 -0.004 -0.015
S6 -1.789 0.269 -0.567 -0.002 -0.003 0.004
C7 0.200 -1.481 0.315 -0.016 0.028 0.032
O8 -0.453 -2.430 -0.498 -0.044 -0.065 -0.045
C9 -0.147 -2.358 -1.818 0.162 0.075 -0.186
C10 -0.996 -3.304 -2.604 1.167 -0.209 -3.383
O11 0.695 -1.623 -2.259 -0.009 0.011 0.048
H12 2.090 4.338 2.467 0.008 0.013 0.009
H13 1.334 4.283 0.782 -0.001 0.004 -0.019
H14 0.880 2.308 3.084 0.003 -0.010 0.022
H15 -0.186 2.522 0.186 0.002 -0.001 0.005
H16 -1.198 2.054 1.555 0.005 -0.001 0.004
H17 0.141 -1.857 1.335 0.006 0.001 -0.018
H18 1.243 -1.368 0.027 0.014 -0.003 -0.007
H19 -0.995 -4.286 -2.140 0.062 -0.046 -0.148
H20 -2.021 -2.932 -2.597 0.051 0.004 -0.174
H21 -0.557 -3.370 -3.827 -1.397 0.216 3.891

**COc1ccc([C@@H]2N[C@@H]2S)cc1**

atom x y z Fx Fy Fz
C1 -3.840 -1.000 0.447 0.006 -0.031 -0.002
O2 -3.197 -0.118 -0.452 -0.009 0.001 -0.002
C3 -1.839 -0.096 -0.423 0.036 -0.018 0.012
C4 -1.228 0.785 -1.320 -0.010 0.029 -0.028
C5 0.150 0.884 -1.362 -0.019 -0.015 0.008
C6 0.952 0.111 -0.517 -0.003 -0.009 0.074
C7 2.428 0.266 -0.564 -1.418 -0.341 3.306
N8 3.221 -0.495 0.412 0.000 -0.003 0.066
C9 3.194 0.960 0.509 0.008 -0.003 0.038
S10 2.461 1.747 1.928 0.004 -0.004 0.000
C11 0.336 -0.765 0.365 -0.012 -0.010 0.021
C12 -1.054 -0.876 0.420 -0.033 0.003 -0.007
H13 -3.563 -2.038 0.248 -0.002 0.016 0.001
H14 -3.598 -0.755 1.482 0.000 0.008 0.006
H15 -4.904 -0.873 0.283 -0.009 0.006 -0.004
H16 -1.855 1.381 -1.968 0.013 -0.013 0.015
H17 0.613 1.573 -2.057 -0.002 0.011 -0.006
H18 2.807 0.369 -1.482 1.446 0.376 -3.460
H19 4.091 -0.813 0.005 0.019 -0.001 -0.017
H20 4.080 1.503 0.201 -0.020 -0.015 -0.003
H21 1.256 1.180 1.794 -0.003 0.002 0.001
H22 0.953 -1.368 1.016 -0.001 0.001 -0.006
H23 -1.501 -1.569 1.116 0.009 0.010 -0.010